Geometry, calculated (isolated molecules, Å, at the energy minimum)

**C=C[C@@H]1C[C@@H]2C[C@@H](NC(C)=O)[C@@H]([Si](C)(C)C)CC[C@H]21, C16H29NOSi**

48
C=C[C@@H]1C[C@@H]2C[C@@H](NC(C)=O)[C@@H]([Si](C)(C)C)CC[C@H]21
H 0.865 2.515 1.275
C 1.260 1.707 0.654
H 0.447 2.177 -3.367
H -3.842 -0.935 1.143
H -0.507 -0.651 -2.706
H 2.904 2.359 -1.542
C 1.785 4.120 -1.956
H -3.009 -2.441 0.762
H 0.803 4.507 -2.214
H -0.998 0.750 3.869
H 1.995 1.347 -3.641
C -0.477 0.040 -1.859
C 2.803 4.969 -1.815
H 0.775 -4.560 -1.954
C -1.914 0.273 3.516
H -3.698 -2.192 2.368
C 1.308 1.714 -2.882
C -0.716 -0.007 0.746
C 0.904 1.948 -0.799
H 0.750 -2.058 -0.045
H -0.373 -3.140 2.120
H 1.412 -0.427 0.839
H -0.063 2.458 -0.872
C -0.475 -2.317 2.827
H -1.255 0.790 -2.033
O -1.630 -3.173 -1.762
C 1.878 2.648 -1.781
Si -1.572 -0.957 2.147
H 2.346 1.722 0.779
C 0.851 0.751 -1.765
H -0.907 -2.720 3.745
H 3.794 4.615 -1.561
H 1.662 0.049 -1.540
C -3.176 -1.700 1.545
C -0.851 -0.752 -0.599
H 2.674 6.033 -1.949
H 0.810 0.364 2.255
H 1.071 -4.239 -0.236
H -0.327 -5.210 -0.747
H -1.894 -1.042 -0.723
H -1.292 0.923 0.647
C -0.581 -3.140 -1.140
C 0.728 0.362 1.164
H -2.588 1.060 3.175
H -2.380 -0.217 4.373
H 0.524 -1.951 3.071
N -0.124 -2.013 -0.536
C 0.300 -4.358 -0.995

Rotational constants (GHz): 0.482, 0.211, 0.167

**C=C[C@@H]1C[C@@H]2C[C@H](NC(C)=O)[C@H]([Si](C)(C)C)CC[C@H]21, C16H29NOSi**

48
C=C[C@@H]1C[C@@H]2C[C@H](NC(C)=O)[C@H]([Si](C)(C)C)CC[C@H]21
C 0.179 -2.411 -2.735
H 0.761 1.403 -1.102
C -1.372 -0.156 3.905
H -0.353 -0.425 4.188
C -1.232 -0.445 -1.601
H -1.026 0.087 -2.533
C -0.724 -0.057 0.938
H -3.257 2.154 1.243
C 0.778 -0.323 1.171
H 0.647 2.256 2.819
H 0.369 -1.714 -3.553
C -0.415 2.483 2.716
H 1.475 3.423 -1.530
H 0.169 4.497 -2.074
C -0.528 2.943 -0.807
C -3.201 1.413 2.042
H 0.961 -2.443 0.837
H -0.743 2.954 3.645
H -3.658 1.845 2.934
C -1.085 0.564 -0.439
N -0.167 1.635 -0.798
H 2.464 -1.556 0.632
H -1.930 -1.080 3.742
H 1.389 -3.617 -1.375
H -0.384 -3.263 -3.111
H -3.797 0.545 1.755
H 3.580 -4.485 -1.950
H -2.042 1.074 -0.343
C 0.547 3.911 -1.239
Si -1.427 0.945 2.389
C -0.342 -1.663 -1.490
H 0.744 4.595 -0.416
H -2.277 -0.761 -1.652
C 2.785 -2.674 -2.674
C 1.121 -1.486 -1.048
H 4.655 -3.543 -3.122
C 1.488 -2.694 -1.951
H 1.544 -0.582 -1.507
C 1.389 -1.519 0.436
H -1.823 0.355 4.758
O -1.637 3.330 -0.474
H -1.257 -1.016 1.002
H 1.336 0.583 0.919
C 3.724 -3.615 -2.578
H 2.960 -1.814 -3.315
H -0.793 -2.395 -0.813
H 0.947 -0.473 2.241
H -0.543 3.210 1.914

Rotational constants (GHz): 0.505, 0.209, 0.179

**CP(C)C/N=C\OC(F)(F)F, C5H9F3NOP**

20
CP(C)C/N=C\OC(F)(F)F
H 1.263 0.700 0.631
C -2.105 2.340 -0.135
N -0.937 -0.902 0.455
C 1.886 -2.137 0.628
O -1.520 1.162 -0.442
F -3.361 2.180 0.281
H -0.651 -2.340 -0.995
C -0.389 -1.296 -0.827
F -1.451 2.983 0.832
C -1.433 0.237 0.602
F -2.108 3.091 -1.216
H 1.639 -3.191 0.502
H 1.408 1.204 -1.069
P 1.465 -1.220 -0.904
H -0.774 -0.707 -1.662
H 1.358 -1.749 1.498
H 2.961 -2.063 0.793
H -1.836 0.581 1.545
C 1.756 0.494 -0.320
H 2.829 0.634 -0.194

Rotational constants (GHz): 2.080, 0.444, 0.422

**O=C(O)C(=O)Oc1ccccc1, C8H6O4**

18
O=C(O)C(=O)Oc1ccccc1
H 0.749 1.622 -2.890
C 0.212 1.500 -1.961
C -1.173 1.180 0.434
C -0.505 2.564 -1.423
O 1.740 -1.226 0.776
O 1.532 -3.533 2.054
C 0.382 -2.983 1.665
H 0.798 -0.561 -1.717
C -1.198 2.402 -0.229
O -0.512 -1.093 0.546
O -0.694 -3.459 1.856
C 0.245 0.272 -1.311
H 2.243 -2.935 1.773
H -1.708 1.023 1.358
C -0.449 0.140 -0.120
C 0.624 -1.652 0.935
H -1.760 3.224 0.190
H -0.525 3.515 -1.935

Rotational constants (GHz): 2.834, 0.488, 0.447